# Conformers (calculated, gas phase, atoms numbered as in the SMILES, hydrogens last, from a machine-learned potential, ±0.4 kJ/mol)

## COC(=O)[C@H]1CO[C@H](CO)C1

conformer: shape | ΔE (kJ/mol)
1: C1-O2-C3-O4 0°; O2-C3-C5-C6 93°; O7-C8-C9-O10 -60°; C8-C9-O10-H21 54° | 0.00
2: C1-O2-C3-O4 -1°; O2-C3-C5-C6 122°; O7-C8-C9-O10 -60°; C8-C9-O10-H21 56° | 0.14
3: C1-O2-C3-O4 1°; O2-C3-C5-C6 68°; O7-C8-C9-O10 59°; C8-C9-O10-H21 -52° | 4.97
4: C1-O2-C3-O4 0°; O2-C3-C5-C6 -141°; O7-C8-C9-O10 -56°; C8-C9-O10-H21 57° | 5.13

## CC/C=C/C(C)=O

1: C1-C2-C3-C4 -1°; C3-C4-C5-C6 0° | 0.00
2: C1-C2-C3-C4 2°; C3-C4-C5-C6 -176° | 1.87
3: C1-C2-C3-C4 -118°; C3-C4-C5-C6 -179° | 2.33

## C[S@](=O)CC(=O)/C=C/CCO

1: C1-S2-C4-C5 -168°; S2-C4-C5-O6 100°; C4-C5-C7-C8 -3°; C7-C8-C9-C10 -110°; C8-C9-C10-O11 -59°; hydrogen bond O11-H···O3 1.97 Å | 0.00
2: C1-S2-C4-C5 60°; S2-C4-C5-O6 -97°; C4-C5-C7-C8 -152°; C7-C8-C9-C10 -84°; C8-C9-C10-O11 69°; hydrogen bond O11-H···O3 1.97 Å | 0.75
3: C1-S2-C4-C5 49°; S2-C4-C5-O6 -111°; C4-C5-C7-C8 -143°; C7-C8-C9-C10 -107°; C8-C9-C10-O11 43°; hydrogen bond O11-H···O3 2.07 Å | 8.27
4: C1-S2-C4-C5 48°; S2-C4-C5-O6 -95°; C4-C5-C7-C8 -5°; C7-C8-C9-C10 -117°; C8-C9-C10-O11 -59° | 13.57

## C=C(CC)CO/C=C\CN

1: C1-C2-C3-C4 0°; C1-C2-C5-O6 -128°; C2-C5-O6-C7 67°; C5-O6-C7-C8 -155°; C7-C8-C9-N10 129° | 0.00
2: C1-C2-C3-C4 -125°; C1-C2-C5-O6 -134°; C2-C5-O6-C7 -176°; C5-O6-C7-C8 157°; C7-C8-C9-N10 -128° | 4.03
3: C1-C2-C3-C4 -122°; C1-C2-C5-O6 -132°; C2-C5-O6-C7 -175°; C5-O6-C7-C8 173°; C7-C8-C9-N10 -132° | 4.10
4: C1-C2-C3-C4 -2°; C1-C2-C5-O6 -125°; C2-C5-O6-C7 -178°; C5-O6-C7-C8 167°; C7-C8-C9-N10 -130° | 4.23
5: C1-C2-C3-C4 103°; C1-C2-C5-O6 -4°; C2-C5-O6-C7 -78°; C5-O6-C7-C8 173°; C7-C8-C9-N10 -130° | 4.33